Bond dissociation enthalpy by substituent (calculated, isolated molecules, 298.15 K, machine-learned potential, ±2 kJ/mol)

substituent: molecule | product | bond dissociation enthalpy (kJ/mol)
- methoxymethyl: COCCC(CC#N)OC(C)=O | COCCC(CC#N)O[C]=O + [CH3] | 399
- 4-aminophenyl: CC(=O)OC(CC#N)Cc1ccc(N)cc1 | [CH3] + N#CCC(Cc1ccc(N)cc1)O[C]=O | 399
- allyl: C=CCCC(CC#N)OC(C)=O | C=CCCC(CC#N)O[C]=O + [CH3] | 399
- H: CC(=O)OC(C)CC#N | [CH3] + CC(CC#N)O[C]=O | 399
- dimethylamino: CC(=O)OC(CC#N)CN(C)C | [CH3] + CN(C)CC(CC#N)O[C]=O | 400
- methoxycarbonyl: COC(=O)CC(CC#N)OC(C)=O | COC(=O)CC(CC#N)O[C]=O + [CH3] | 401
- methylsulfonyl: CC(=O)OC(CC#N)CS(C)(=O)=O | [CH3] + CS(=O)(=O)CC(CC#N)O[C]=O | 405

- tert-butyl: CN(CC(C)(C)C)C(=O)C[N+](=O)[O-] | [CH3] + CC(C)(C)C[N]C(=O)C[N+](=O)[O-] | 364
- dimethylamino: CN(C)CN(C)C(=O)C[N+](=O)[O-] | CN(C)C[N]C(=O)C[N+](=O)[O-] + [CH3] | 370
- isopropyl: CC(C)CN(C)C(=O)C[N+](=O)[O-] | CC(C)C[N]C(=O)C[N+](=O)[O-] + [CH3] | 370
- aminomethyl: CN(CCN)C(=O)C[N+](=O)[O-] | [CH3] + NCC[N]C(=O)C[N+](=O)[O-] | 371
- cyclobutyl: CN(CC1CCC1)C(=O)C[N+](=O)[O-] | [CH3] + O=C(C[N+](=O)[O-])[N]CC1CCC1 | 372
- ethyl: CCCN(C)C(=O)C[N+](=O)[O-] | CCC[N]C(=O)C[N+](=O)[O-] + [CH3] | 373
- methylthio: CSCN(C)C(=O)C[N+](=O)[O-] | CSC[N]C(=O)C[N+](=O)[O-] + [CH3] | 374
- methyl: CCN(C)C(=O)C[N+](=O)[O-] | CC[N]C(=O)C[N+](=O)[O-] + [CH3] | 375
- cyclopropyl: CN(CC1CC1)C(=O)C[N+](=O)[O-] | [CH3] + O=C(C[N+](=O)[O-])[N]CC1CC1 | 375
- hydroxymethyl: CN(CCO)C(=O)C[N+](=O)[O-] | [CH3] + O=C(C[N+](=O)[O-])[N]CCO | 375
- acetyl: CC(=O)CN(C)C(=O)C[N+](=O)[O-] | CC(=O)C[N]C(=O)C[N+](=O)[O-] + [CH3] | 375
- propargyl: C#CCCN(C)C(=O)C[N+](=O)[O-] | C#CCC[N]C(=O)C[N+](=O)[O-] + [CH3] | 375
- formyl: CN(CC=O)C(=O)C[N+](=O)[O-] | [CH3] + O=CC[N]C(=O)C[N+](=O)[O-] | 376
- mercapto: CN(CS)C(=O)C[N+](=O)[O-] | [CH3] + O=C(C[N+](=O)[O-])[N]CS | 376
- H: CN(C)C(=O)C[N+](=O)[O-] | [CH3] + C[N]C(=O)C[N+](=O)[O-] | 376
- amino: CN(CN)C(=O)C[N+](=O)[O-] | [CH3] + NC[N]C(=O)C[N+](=O)[O-] | 377
- methoxycarbonyl: COC(=O)CN(C)C(=O)C[N+](=O)[O-] | COC(=O)C[N]C(=O)C[N+](=O)[O-] + [CH3] | 377
- trifluoromethyl: CN(CC(F)(F)F)C(=O)C[N+](=O)[O-] | [CH3] + O=C(C[N+](=O)[O-])[N]CC(F)(F)F | 377
- 4-aminophenyl: CN(Cc1ccc(N)cc1)C(=O)C[N+](=O)[O-] | [CH3] + Nc1ccc(C[N]C(=O)C[N+](=O)[O-])cc1 | 378
- carboxy: CN(CC(=O)O)C(=O)C[N+](=O)[O-] | [CH3] + O=C(O)C[N]C(=O)C[N+](=O)[O-] | 378
- carbamoyl: CN(CC(N)=O)C(=O)C[N+](=O)[O-] | [CH3] + NC(=O)C[N]C(=O)C[N+](=O)[O-] | 378
- ethynyl: C#CCN(C)C(=O)C[N+](=O)[O-] | C#CC[N]C(=O)C[N+](=O)[O-] + [CH3] | 379
- methoxy: COCN(C)C(=O)C[N+](=O)[O-] | COC[N]C(=O)C[N+](=O)[O-] + [CH3] | 379
- cyano: CN(CC#N)C(=O)C[N+](=O)[O-] | [CH3] + N#CC[N]C(=O)C[N+](=O)[O-] | 379
- acetamido: CC(=O)NCN(C)C(=O)C[N+](=O)[O-] | CC(=O)NC[N]C(=O)C[N+](=O)[O-] + [CH3] | 380
- benzyl: CN(CCc1ccccc1)C(=O)C[N+](=O)[O-] | [CH3] + O=C(C[N+](=O)[O-])[N]CCc1ccccc1 | 380
- vinyl: C=CCN(C)C(=O)C[N+](=O)[O-] | C=CC[N]C(=O)C[N+](=O)[O-] + [CH3] | 380
- phenyl: CN(Cc1ccccc1)C(=O)C[N+](=O)[O-] | [CH3] + O=C(C[N+](=O)[O-])[N]Cc1ccccc1 | 381
- hydroxy: CN(CO)C(=O)C[N+](=O)[O-] | [CH3] + O=C(C[N+](=O)[O-])[N]CO | 382
- fluoro: CN(CF)C(=O)C[N+](=O)[O-] | [CH3] + O=C(C[N+](=O)[O-])[N]CF | 383
- chloro: CN(CCl)C(=O)C[N+](=O)[O-] | [CH3] + O=C(C[N+](=O)[O-])[N]CCl | 387
- bromo: CN(CBr)C(=O)C[N+](=O)[O-] | [CH3] + O=C(C[N+](=O)[O-])[N]CBr | 390
- nitro: CN(C[N+](=O)[O-])C(=O)C[N+](=O)[O-] | [CH3] + O=C(C[N+](=O)[O-])[N]C[N+](=O)[O-] | 390
- acetoxy: CC(=O)OCN(C)C(=O)C[N+](=O)[O-] | CC(=O)OC[N]C(=O)C[N+](=O)[O-] + [CH3] | 392
- methylsulfonyl: CN(CS(C)(=O)=O)C(=O)C[N+](=O)[O-] | [CH3] + CS(=O)(=O)C[N]C(=O)C[N+](=O)[O-] | 395